Conformers (calculated, gas phase, atoms numbered as in the SMILES, hydrogens last, ±0.4 kJ/mol):

CCS[C@H]1OC[C@@H](CC(=O)C2CCC2)C[C@@H]1OC

conformer: shape | relative energy (kJ/mol)
- 1: C1-C2-S3-C4 -83°; C2-S3-C4-O5 65°; C6-C7-C8-C9 -70°; C7-C8-C9-O10 0°; C8-C9-C11-C12 -176°; S3 on C4 axial; C8 on C7 equatorial; O17 on C16 axial | 0.00
- 2: C1-C2-S3-C4 69°; C2-S3-C4-O5 53°; C6-C7-C8-C9 61°; C7-C8-C9-O10 82°; C8-C9-C11-C12 -83°; S3 on C4 axial; C8 on C7 equatorial; O17 on C16 axial | 6.78
- 3: C1-C2-S3-C4 65°; C2-S3-C4-O5 48°; C6-C7-C8-C9 63°; C7-C8-C9-O10 -90°; C8-C9-C11-C12 -137°; S3 on C4 axial; C8 on C7 equatorial; O17 on C16 axial | 7.35
- 4: C1-C2-S3-C4 178°; C2-S3-C4-O5 140°; C6-C7-C8-C9 -180°; C7-C8-C9-O10 -127°; C8-C9-C11-C12 167°; S3 on C4 axial; C8 on C7 equatorial; O17 on C16 axial | 12.48
- 5: C1-C2-S3-C4 -85°; C2-S3-C4-O5 62°; C6-C7-C8-C9 -69°; C7-C8-C9-O10 -15°; C8-C9-C11-C12 176°; S3 on C4 axial; C8 on C7 equatorial; O17 on C16 axial | 13.19

CCS[C@H]1c2c(OC(F)(F)F)n[nH]c2CN[C@H]1CN

- 1: C1-C2-S3-C4 72°; C2-S3-C4-C5 56°; C5-C6-O7-C8 174°; C6-O7-C8-F9 -177°; N16-C17-C18-N19 176° | 0.00
- 2: C1-C2-S3-C4 -177°; C2-S3-C4-C5 144°; C5-C6-O7-C8 -89°; C6-O7-C8-F9 -61°; N16-C17-C18-N19 -174° | 1.46
- 3: C1-C2-S3-C4 165°; C2-S3-C4-C5 -54°; C5-C6-O7-C8 -85°; C6-O7-C8-F9 180°; N16-C17-C18-N19 49° | 5.04
- 4: C1-C2-S3-C4 159°; C2-S3-C4-C5 -54°; C5-C6-O7-C8 -87°; C6-O7-C8-F9 179°; N16-C17-C18-N19 -63° | 7.46
- 5: C1-C2-S3-C4 161°; C2-S3-C4-C5 -57°; C5-C6-O7-C8 -86°; C6-O7-C8-F9 -61°; N16-C17-C18-N19 -179° | 7.54

CCS[C@H]1c2c(OC(F)(F)F)n[nH]c2CN[C@@H]1CN

- 1: C1-C2-S3-C4 73°; C2-S3-C4-C5 55°; C5-C6-O7-C8 174°; C6-O7-C8-F9 -177°; N16-C17-C18-N19 60° | 0.00
- 2: C1-C2-S3-C4 180°; C2-S3-C4-C5 162°; C5-C6-O7-C8 -88°; C6-O7-C8-F9 179°; N16-C17-C18-N19 57° | 0.33
- 3: C1-C2-S3-C4 -76°; C2-S3-C4-C5 161°; C5-C6-O7-C8 149°; C6-O7-C8-F9 72°; N16-C17-C18-N19 57° | 1.17
- 4: C1-C2-S3-C4 74°; C2-S3-C4-C5 102°; C5-C6-O7-C8 -133°; C6-O7-C8-F9 167°; N16-C17-C18-N19 63° | 1.33
- 5: C1-C2-S3-C4 177°; C2-S3-C4-C5 161°; C5-C6-O7-C8 168°; C6-O7-C8-F9 -175°; N16-C17-C18-N19 166° | 2.37

CCSCN(c1ccc(N)c(B(O)O)c1Cl)[C@H]1C[C@H]1CC

- 1: C1-C2-S3-C4 73°; C2-S3-C4-N5 -122°; S3-C4-N5-C6 -68°; C4-N5-C6-C7 101°; C8-C9-N10-H31 160°; hydrogen bond N10-H···O14 1.93 Å | 0.00
- 2: C1-C2-S3-C4 -176°; C2-S3-C4-N5 98°; S3-C4-N5-C6 76°; C4-N5-C6-C7 -99°; C8-C9-N10-H31 -160°; hydrogen bond N10-H···O14 1.92 Å | 0.07
- 3: C1-C2-S3-C4 -176°; C2-S3-C4-N5 97°; S3-C4-N5-C6 148°; C4-N5-C6-C7 -98°; C8-C9-N10-H31 -21°; hydrogen bond N10-H···O14 1.94 Å | 19.70

CCSCO[C@H]1COC[C@H](P(C)C)C1

- 1: C1-C2-S3-C4 176°; C2-S3-C4-O5 -66°; S3-C4-O5-C6 -73°; C4-O5-C6-C7 153°; C9-C10-P11-C12 69°; O5 on C6 equatorial; P11 on C10 axial | 0.00
- 2: C1-C2-S3-C4 170°; C2-S3-C4-O5 98°; S3-C4-O5-C6 -62°; C4-O5-C6-C7 168°; C9-C10-P11-C12 157°; O5 on C6 equatorial; P11 on C10 axial | 0.25
- 3: C1-C2-S3-C4 -71°; C2-S3-C4-O5 80°; S3-C4-O5-C6 -177°; C4-O5-C6-C7 77°; C9-C10-P11-C12 -85°; O5 on C6 axial; P11 on C10 equatorial | 1.99
- 4: C1-C2-S3-C4 66°; C2-S3-C4-O5 64°; S3-C4-O5-C6 -176°; C4-O5-C6-C7 84°; C9-C10-P11-C12 160°; O5 on C6 equatorial; P11 on C10 axial | 5.54
- 5: C1-C2-S3-C4 -77°; C2-S3-C4-O5 73°; S3-C4-O5-C6 92°; C4-O5-C6-C7 166°; C9-C10-P11-C12 72°; O5 on C6 equatorial; P11 on C10 axial | 6.74

CCSCO[C@H]1COC[C@@H](P(C)C)C1

- 1: C1-C2-S3-C4 -66°; C2-S3-C4-O5 -61°; S3-C4-O5-C6 174°; C4-O5-C6-C7 78°; C9-C10-P11-C12 -171°; O5 on C6 equatorial; P11 on C10 equatorial | 0.00
- 2: C1-C2-S3-C4 -180°; C2-S3-C4-O5 -69°; S3-C4-O5-C6 -171°; C4-O5-C6-C7 167°; C9-C10-P11-C12 -170°; O5 on C6 equatorial; P11 on C10 equatorial | 1.28
- 3: C1-C2-S3-C4 -65°; C2-S3-C4-O5 -63°; S3-C4-O5-C6 -177°; C4-O5-C6-C7 164°; C9-C10-P11-C12 -53°; O5 on C6 equatorial; P11 on C10 equatorial | 3.76
- 4: C1-C2-S3-C4 -78°; C2-S3-C4-O5 75°; S3-C4-O5-C6 170°; C4-O5-C6-C7 77°; C9-C10-P11-C12 84°; O5 on C6 equatorial; P11 on C10 equatorial | 4.54
- 5: C1-C2-S3-C4 179°; C2-S3-C4-O5 70°; S3-C4-O5-C6 -174°; C4-O5-C6-C7 86°; C9-C10-P11-C12 83°; O5 on C6 equatorial; P11 on C10 equatorial | 4.78